**Enthalpies of homolysis of CC(C)(O)CC(=O)O (computed, gas phase, 298.15 K, machine-learned potential, ±0.02 eV)**

bond	radicals formed	enthalpy of homolysis (eV)
C-C	C[C](C)O + [CH2]C(=O)O	3.649
C-C	methyl radical, [CH3] + C[C](O)CC(=O)O	3.712
C-C	[CH2]C(C)(C)O + O=[C]O	4.145
C-H	CC(C)(O)[CH]C(=O)O + hydrogen atom, [H]	4.165
C-O	C[C](C)CC(=O)O + hydroxyl radical, [OH]	4.244
C-H	[CH2]C(C)(O)CC(=O)O + hydrogen atom, [H]	4.469
O-H	CC(C)([O])CC(=O)O + hydrogen atom, [H]	4.735
C-O	CC(C)(O)C[C]=O + hydroxyl radical, [OH]	4.779
O-H	CC(C)(O)CC([O])=O + hydrogen atom, [H]	4.815